Isomers of C7H12N2O2 (calculated, gas phase, 298.15 K, from a machine-learned potential, ±0.5 kcal/mol)

| isomer | enthalpy above the lowest of these (kcal/mol) |
| --- | --- |
| CC(=O)NN1C[C@H](C)CC1=O | 0.0 |
| CC(=O)NC/C=C\C(=O)CN | 8.8 |
| CC#CC[C@](N)(O)NC(C)=O | 17.3 |
| C=CO[C@H](/C=C\N)NC(C)=O | 20.7 |
| COCCOC(=N)CCC#N | 27.7 |
| CN(C)N1C[C@H](C=O)CC1=O | 29.7 |
| CC(=O)N/C(CC1CC1)=N\O | 42.0 |
| CC#C[C@H](N)C(=O)NCOC | 43.7 |
| O=[N+]([O-])[C@H]1CN[C@H]2CC[C@H]2C1 | 81.2 |
| C/N=C(/C[N+](=O)[O-])C1CCC1 | 95.8 |